**Reaction enthalpies from bond strengths, computed (gas phase, 298.15 K, bond dissociation enthalpies in kJ/mol, ±2 kJ/mol)**

CC(=C=O)C(C)C + ClCl → CC(=C=O)C(C)(C)Cl + Cl: ΔH -138.4 kJ/mol
  broken: C-H in CC(=C=O)C(C)C 367.2, Cl-Cl in ClCl 242.0
  formed: C-Cl in CC(=C=O)C(C)(C)Cl 316.5, H-Cl in Cl 431.1